Calculated isomers (gas phase, 298.15 K, ±0.3 kcal/mol):

C8H13NO

| isomer | ΔH relative to the lowest isomer listed (kcal/mol) |
| --- | --- |
| C1C[C@H]2O[C@H]3CC[C@H]3[C@H]2N1 | 0.0 |
| O/N=C/[C@H]1C[C@@H]2CCC[C@@H]21 | 21.0 |

C8H15N3O3

| isomer | ΔH relative to the lowest isomer listed (kcal/mol) |
| --- | --- |
| O=[N+]([O-])[C@H]1CNCCC[C@H](/C=N/O)C1 | 0.0 |
| O=[N+]([O-])[C@H]1CNCCC[C@@H](/C=N\O)C1 | 0.1 |
| O=[N+]([O-])[C@H]1CNCCC[C@@H](/C=N/O)C1 | 1.0 |
| O=[N+]([O-])[C@H]1CNCCC[C@H](/C=N\O)C1 | 2.2 |